**Calculated vibrations (isolated molecules, harmonic)**

CO[C@@H](O)CS, C3H8O2S

Harmonic vibrations (cm^-1): 106, 110, 182, 217, 295, 305, 389, 499, 581, 655, 704, 806, 908, 970, 1065, 1106, 1152, 1187, 1209, 1245, 1287, 1330, 1389, 1449, 1467, 1480, 1499, 1523, 2712, 3018, 3025, 3088, 3100, 3149, 3153, 3726
Zero-point energy: 3.105 eV
Entropy at 298.15 K (vibrations below 60 cm^-1 counted as 60): 355.4 J/(mol K)
Rotational constants (GHz): 5.251, 1.702, 1.556

COc1ccc(-c2cccc3ccccc23)cc1 (1-(4-methoxyphenyl)naphthalene), C17H14O

Harmonic vibrations (cm^-1): 37, 62, 64, 97, 157, 176, 184, 227, 263, 273, 322, 353, 422, 436, 447, 473, 478, 517, 525, 569, 578, 588, 636, 667, 682, 739, 749, 791, 800, 805, 814, 827, 847, 855, 881, 925, 954, 975, 979, 984, 990, 1000, 1032, 1040, 1074, 1084, 1126, 1137, 1160, 1179, 1183, 1195, 1204, 1213, 1230, 1273, 1283, 1320, 1325, 1334, 1364, 1406, 1429, 1442, 1472, 1480, 1496, 1507, 1518, 1546, 1558, 1619, 1628, 1636, 1662, 1668, 3022, 3090, 3158, 3174, 3175, 3181, 3182, 3183, 3187, 3200, 3201, 3206, 3210, 3220
Zero-point energy: 7.089 eV
Entropy at 298.15 K (vibrations below 60 cm^-1 counted as 60): 495.9 J/(mol K)
Rotational constants (GHz): 1.023, 0.222, 0.192

Nc1ccc(CC(=O)NCCCl)cc1, C10H13ClN2O

Harmonic vibrations (cm^-1): 15, 29, 44, 55, 76, 143, 166, 226, 281, 288, 301, 356, 365, 397, 416, 467, 500, 513, 558, 616, 630, 646, 657, 692, 740, 802, 833, 838, 846, 873, 922, 937, 957, 974, 983, 1034, 1071, 1092, 1140, 1144, 1200, 1204, 1215, 1234, 1268, 1293, 1308, 1327, 1342, 1348, 1359, 1407, 1464, 1470, 1472, 1488, 1558, 1561, 1632, 1658, 1676, 1734, 3060, 3069, 3099, 3107, 3127, 3167, 3169, 3169, 3183, 3186, 3569, 3630, 3671
Zero-point energy: 6.016 eV
Entropy at 298.15 K (vibrations below 60 cm^-1 counted as 60): 497.8 J/(mol K)
Rotational constants (GHz): 0.897, 0.352, 0.281

c1cc2c(nn1)[C@@H]1CCOC[C@@H]1C2, C10H12N2O

Harmonic vibrations (cm^-1): 80, 110, 164, 224, 275, 312, 370, 392, 421, 458, 500, 543, 551, 571, 672, 715, 760, 798, 816, 859, 868, 896, 906, 955, 984, 989, 1020, 1027, 1041, 1073, 1100, 1108, 1129, 1151, 1188, 1206, 1220, 1236, 1244, 1256, 1273, 1324, 1334, 1342, 1357, 1365, 1389, 1404, 1425, 1432, 1450, 1479, 1482, 1499, 1513, 1598, 1647, 2965, 2995, 3014, 3040, 3052, 3083, 3087, 3099, 3104, 3117, 3185, 3200
Zero-point energy: 5.731 eV
Entropy at 298.15 K (vibrations below 60 cm^-1 counted as 60): 400.8 J/(mol K)
Rotational constants (GHz): 1.573, 0.691, 0.570